Calculated bond lengths and angles (gas phase, atoms numbered as in the SMILES, hydrogens last)

OC(O)(O)CS:

bond: length (Å)
O1-C2: 1.394
C2-O3: 1.385
C2-O4: 1.396
C2-C5: 1.523
C5-S6: 1.808
O1-H7: 0.960
O3-H8: 0.962
O4-H9: 0.966
C5-H10: 1.087
C5-H11: 1.086
S6-H12: 1.337

angle: value (degrees)
O1-C2-O3: 108.6
O1-C2-O4: 106.2
O1-C2-C5: 110.8
O3-C2-O4: 112.4
O3-C2-C5: 106.7
O4-C2-C5: 112.2
C2-C5-S6: 113.0

C=CCOCC=C:

bond: length (Å)
C1=C2: 1.330
C2-C3: 1.492
C3-O4: 1.405
O4-C5: 1.405
C5-C6: 1.492
C6=C7: 1.330
C1-H8: 1.079
C1-H9: 1.080
C2-H10: 1.084
C3-H11: 1.099
C3-H12: 1.099
C5-H13: 1.099
C5-H14: 1.099
C6-H15: 1.084
C7-H16: 1.080
C7-H17: 1.079

angle: value (degrees)
C1-C2-C3: 124.7
C2-C3-O4: 110.6
C3-O4-C5: 111.6
O4-C5-C6: 110.6
C5-C6-C7: 124.7